**Bonds broken and formed, calculated (gas phase, 298.15 K, bond dissociation enthalpies in kJ/mol, ±3 kJ/mol)**

Clc1ncccc1Cc1ccccc1 + C -> CCc1ccccc1 + Clc1ccccn1
Broken: C-C in Clc1ncccc1Cc1ccccc1 391.4, C-H in C 438.0
Formed: C-C in CCc1ccccc1 324.2, C-H in Clc1ccccn1 479.0
ΔH = 829.4 - 803.2 = 26.2 kJ/mol